# Conformers, computed (isolated molecules, atoms numbered as in the SMILES, hydrogens last, ±0.004 eV)

## O/N=C\[C@H]1CCN[C@@H](/C=N\O)O1

| conformer | shape | ΔE (eV) |
| --- | --- | --- |
| 1 | H13-O1-N2-C3 177°; N2-C3-C4-C5 76°; N7-C8-C9-N10 -89°; C9-N10-O11-H23 -179°; C3 on C4 equatorial; C9 on C8 equatorial | 0.000 |
| 2 | H13-O1-N2-C3 177°; N2-C3-C4-C5 77°; N7-C8-C9-N10 -49°; C9-N10-O11-H23 18°; C3 on C4 equatorial; C9 on C8 equatorial; hydrogen bond O11-H···N7 1.89 Å | 0.012 |
| 3 | H13-O1-N2-C3 178°; N2-C3-C4-C5 78°; N7-C8-C9-N10 55°; C9-N10-O11-H23 -180°; C3 on C4 equatorial; C9 on C8 equatorial; hydrogen bond N7-H···O11 2.14 Å | 0.055 |
| 4 | H13-O1-N2-C3 177°; N2-C3-C4-C5 78°; N7-C8-C9-N10 173°; C9-N10-O11-H23 -19°; C3 on C4 equatorial; C9 on C8 equatorial; hydrogen bond O11-H···O12 1.84 Å | 0.098 |
| 5 | H13-O1-N2-C3 -17°; N2-C3-C4-C5 -79°; N7-C8-C9-N10 65°; C9-N10-O11-H23 177°; C3 on C4 equatorial; C9 on C8 equatorial; hydrogen bond O1-H···O12 1.81 Å; hydrogen bond N7-H···O11 2.26 Å | 0.190 |

## O/N=C/[C@H]1CCN[C@H](C[C@@H]2CCCON[C@H]2NO)O1

| conformer | shape | ΔE (eV) |
| --- | --- | --- |
| 1 | H20-O1-N2-C3 179°; N2-C3-C4-C5 12°; N7-C8-C9-C10 -62°; C8-C9-C10-C11 -126°; N15-C16-N17-O18 -149°; C3 on C4 axial; C9 on C8 equatorial; hydrogen bond O18-H···N7 1.92 Å | 0.000 |
| 2 | H20-O1-N2-C3 179°; N2-C3-C4-C5 152°; N7-C8-C9-C10 -46°; C8-C9-C10-C11 84°; N15-C16-N17-O18 -65°; hydrogen bond O18-H···N2 2.14 Å | 0.073 |
| 3 | H20-O1-N2-C3 179°; N2-C3-C4-C5 -117°; N7-C8-C9-C10 60°; C8-C9-C10-C11 -106°; N15-C16-N17-O18 -60° | 0.127 |
| 4 | H20-O1-N2-C3 -180°; N2-C3-C4-C5 3°; N7-C8-C9-C10 73°; C8-C9-C10-C11 55°; N15-C16-N17-O18 -57°; hydrogen bond N15-H···O18 2.20 Å | 0.136 |
| 5 | H20-O1-N2-C3 179°; N2-C3-C4-C5 16°; N7-C8-C9-C10 -171°; C8-C9-C10-C11 -61°; N15-C16-N17-O18 -150°; C3 on C4 equatorial; C9 on C8 axial | 0.168 |

## O/N=C/[C@H]1CCN[C@@H](C[C@H]2CCCON[C@H]2NO)O1

| conformer | shape | ΔE (eV) |
| --- | --- | --- |
| 1 | H20-O1-N2-C3 179°; N2-C3-C4-C5 11°; N7-C8-C9-C10 -127°; C8-C9-C10-C11 161°; N15-C16-N17-O18 -54°; C3 on C4 equatorial; C9 on C8 equatorial; hydrogen bond N15-H···O18 2.21 Å; hydrogen bond N17-H···O19 2.04 Å | 0.000 |
| 2 | H20-O1-N2-C3 -178°; N2-C3-C4-C5 -106°; N7-C8-C9-C10 -158°; C8-C9-C10-C11 168°; N15-C16-N17-O18 -68°; hydrogen bond O18-H···N2 1.89 Å | 0.146 |
| 3 | H20-O1-N2-C3 -178°; N2-C3-C4-C5 112°; N7-C8-C9-C10 -86°; C8-C9-C10-C11 60°; N15-C16-N17-O18 37°; C3 on C4 equatorial; C9 on C8 equatorial | 0.174 |
| 4 | H20-O1-N2-C3 180°; N2-C3-C4-C5 18°; N7-C8-C9-C10 82°; C8-C9-C10-C11 168°; N15-C16-N17-O18 80°; hydrogen bond N17-H···N7 2.07 Å | 0.239 |
| 5 | H20-O1-N2-C3 -179°; N2-C3-C4-C5 115°; N7-C8-C9-C10 -179°; C8-C9-C10-C11 72°; N15-C16-N17-O18 -61° | 0.260 |

## O/N=C/[C@H]1CCN[C@@H](C[C@H]2CCCON[C@@H]2NO)O1

| conformer | shape | ΔE (eV) |
| --- | --- | --- |
| 1 | H20-O1-N2-C3 179°; N2-C3-C4-C5 12°; N7-C8-C9-C10 174°; C8-C9-C10-C11 59°; N15-C16-N17-O18 55°; C3 on C4 equatorial; C9 on C8 equatorial | 0.000 |
| 2 | H20-O1-N2-C3 179°; N2-C3-C4-C5 14°; N7-C8-C9-C10 63°; C8-C9-C10-C11 119°; N15-C16-N17-O18 -63°; C3 on C4 equatorial; C9 on C8 equatorial; hydrogen bond O18-H···N7 1.94 Å | 0.017 |
| 3 | H20-O1-N2-C3 -179°; N2-C3-C4-C5 110°; N7-C8-C9-C10 -99°; C8-C9-C10-C11 -73°; N15-C16-N17-O18 -86°; C3 on C4 equatorial; C9 on C8 equatorial; hydrogen bond N17-H···N7 2.19 Å | 0.112 |
| 4 | H20-O1-N2-C3 179°; N2-C3-C4-C5 12°; N7-C8-C9-C10 -72°; C8-C9-C10-C11 136°; N15-C16-N17-O18 -78°; C3 on C4 equatorial; C9 on C8 equatorial | 0.214 |

## O/N=C/[C@H]1CCN[C@@H](C[C@@H]2CCCON[C@@H]2NO)O1

| conformer | shape | ΔE (eV) |
| --- | --- | --- |
| 1 | H20-O1-N2-C3 179°; N2-C3-C4-C5 -149°; N7-C8-C9-C10 175°; C8-C9-C10-C11 -178°; N15-C16-N17-O18 165°; C3 on C4 equatorial; C9 on C8 equatorial; hydrogen bond O18-H···N2 2.08 Å | 0.000 |
| 2 | H20-O1-N2-C3 177°; N2-C3-C4-C5 -103°; N7-C8-C9-C10 -90°; C8-C9-C10-C11 -170°; N15-C16-N17-O18 -90°; hydrogen bond N7-H···N2 2.27 Å; hydrogen bond N17-H···N7 2.15 Å; hydrogen bond O18-H···O14 2.27 Å | 0.037 |
| 3 | H20-O1-N2-C3 179°; N2-C3-C4-C5 13°; N7-C8-C9-C10 -58°; C8-C9-C10-C11 -54°; N15-C16-N17-O18 163°; C3 on C4 equatorial; C9 on C8 equatorial | 0.038 |
| 4 | H20-O1-N2-C3 179°; N2-C3-C4-C5 16°; N7-C8-C9-C10 -176°; C8-C9-C10-C11 62°; N15-C16-N17-O18 63°; C3 on C4 equatorial; C9 on C8 equatorial; hydrogen bond N17-H···O19 2.17 Å | 0.039 |
| 5 | H20-O1-N2-C3 -180°; N2-C3-C4-C5 12°; N7-C8-C9-C10 89°; C8-C9-C10-C11 -60°; N15-C16-N17-O18 55°; C3 on C4 equatorial; C9 on C8 equatorial | 0.102 |

## O/N=C/[C@H]1CCN[C@H]2CCSC[C@@H]2C1

| conformer | shape | ΔE (eV) |
| --- | --- | --- |
| 1 | H15-O1-N2-C3 -180°; N2-C3-C4-C5 -127°; N7 on C8 equatorial; C14 on C13 equatorial | 0.000 |
| 2 | H15-O1-N2-C3 180°; N2-C3-C4-C5 -118°; N7 on C8 equatorial; C14 on C13 equatorial | 0.020 |
| 3 | H15-O1-N2-C3 -180°; N2-C3-C4-C5 -5°; N7 on C8 equatorial; C14 on C13 equatorial | 0.023 |